A distorted molecule, calculated positions (nm) and forces (kJ/mol/nm, ±9). Atoms in the order of the SMILES, hydrogens last

CC(C)C[C@@H](F)c1ccc(F)cc1:

Energy above the relaxed shape: 839.8 kJ/mol

atom,x (nm),y (nm),z (nm),Fx (kJ/mol/nm),Fy (kJ/mol/nm),Fz (kJ/mol/nm)
C1,0.2876,0.2098,0.0528,2873,-3608,-3606
C2,0.1778,0.1674,-0.0420,-653,-4414,-3278
C3,0.1037,0.2896,-0.1042,-4132,-2855,5727
C4,0.0805,0.0320,0.0207,-2228,9090,-3881
C5,-0.0142,-0.0141,-0.0783,-4190,1836,-3591
F6,0.0564,-0.0613,-0.2031,-1361,429,2527
C7,-0.1220,-0.1175,-0.0218,10119,-1877,-8232
C8,-0.2080,-0.0731,0.0546,-4976,5216,7108
C9,-0.2666,-0.1662,0.1378,-6521,-668,4845
C10,-0.2522,-0.3023,0.1288,-739,3,-2302
F11,-0.3466,-0.4010,0.1725,2318,2306,-314
C12,-0.1618,-0.3346,0.0263,91,-4606,-17
C13,-0.0885,-0.2554,-0.0530,277,3924,1428
H14,0.3670,0.0913,0.0656,-2214,3726,101
H15,0.2456,0.2436,0.1451,473,625,534
H16,0.3465,0.2759,-0.0268,-541,-676,2770
H17,0.2207,0.0925,-0.1482,-575,2645,2947
H18,0.0292,0.2595,-0.1714,-498,-169,-1403
H19,0.1658,0.3614,-0.1286,3014,3123,-1844
H20,0.0347,0.3461,-0.0170,1601,-1396,-1675
H21,0.1350,-0.0407,0.0383,5453,-6042,2780
H22,0.0314,0.0915,0.0913,-841,-231,1829
H23,-0.0865,0.0806,-0.1164,2002,-2261,663
H24,-0.2123,0.0425,0.0896,-142,-2675,-1235
H25,-0.3678,-0.1429,0.2213,3155,-72,-2481
H26,-0.1441,-0.4371,0.0018,-243,-979,499
H27,0.0090,-0.2725,-0.1048,-1524,-394,103